**Conformers, calculated (isolated molecules, atoms numbered as in the SMILES, hydrogens last, machine-learned potential, ±0.1 kcal/mol)**

CCc1cccc(N(C(=O)c2ccccc2)[Si](C)(C)C)c1C:

conformer: shape | energy above the lowest (kcal/mol)
1: C1-C2-C3-C4 -90°; C6-C7-N8-C9 -115°; C7-N8-C9-O10 -171°; N8-C9-C11-C12 39°; C7-N8-Si17-C18 -8° | 0.00
2: C1-C2-C3-C4 3°; C6-C7-N8-C9 -116°; C7-N8-C9-O10 -168°; N8-C9-C11-C12 41°; C7-N8-Si17-C18 -11° | 0.38
3: C1-C2-C3-C4 -92°; C6-C7-N8-C9 -67°; C7-N8-C9-O10 166°; N8-C9-C11-C12 -43°; C7-N8-Si17-C18 13° | 0.46
4: C1-C2-C3-C4 -1°; C6-C7-N8-C9 -66°; C7-N8-C9-O10 163°; N8-C9-C11-C12 -44°; C7-N8-Si17-C18 17° | 0.85

N[C@]12CCC[C@H](C#Cc3cccc4ncccc34)[C@H]1CC[C@H]2C=O:

1: H25-N1-C2-C3 174°; C21-C22-C23-O24 2°; N1 on C2 axial; C22 on C2 equatorial; C7 on C6 axial; C20 on C19 axial | 0.00
2: H25-N1-C2-C3 68°; C21-C22-C23-O24 141°; N1 on C2 axial; C22 on C2 equatorial; C7 on C6 axial; C20 on C19 axial | 0.94
3: H25-N1-C2-C3 58°; C21-C22-C23-O24 -169°; N1 on C2 axial; C22 on C2 equatorial; C7 on C6 axial; C20 on C19 axial | 1.42
4: H25-N1-C2-C3 65°; C21-C22-C23-O24 4°; N1 on C2 equatorial; C22 on C2 axial; C7 on C6 equatorial; C20 on C19 equatorial | 1.79
5: H25-N1-C2-C3 -58°; C21-C22-C23-O24 5°; N1 on C2 equatorial; C22 on C2 axial; C7 on C6 equatorial; C20 on C19 equatorial | 1.87

N[C@]12CCC[C@H](C#Cc3cccc4ncccc34)[C@@H]1CC[C@@H]2C=O:

1: H25-N1-C2-C3 -55°; C21-C22-C23-O24 -133°; N1 on C2 axial; C22 on C2 equatorial; C7 on C6 axial; C20 on C19 equatorial; hydrogen bond N1-H···O24 2.27 Å | 0.00
2: H25-N1-C2-C3 -54°; C21-C22-C23-O24 -134°; N1 on C2 axial; C22 on C2 equatorial; C7 on C6 axial; C20 on C19 equatorial; hydrogen bond N1-H···O24 2.29 Å | 0.08
3: H25-N1-C2-C3 -54°; C21-C22-C23-O24 -134°; N1 on C2 axial; C22 on C2 equatorial; C7 on C6 axial; C20 on C19 equatorial; hydrogen bond N1-H···O24 2.29 Å | 0.14
4: H25-N1-C2-C3 -45°; C21-C22-C23-O24 149°; N1 on C2 axial; C22 on C2 equatorial; C7 on C6 axial; C20 on C19 equatorial | 0.62
5: H25-N1-C2-C3 61°; C21-C22-C23-O24 139°; N1 on C2 axial; C22 on C2 equatorial; C7 on C6 axial; C20 on C19 equatorial | 0.94

c1cc(SC2CSC2)c2cnnnc2n1:

1: C2-C3-S4-C5 -90°; C3-S4-C5-C6 60° | 0.00
2: C2-C3-S4-C5 -109°; C3-S4-C5-C6 72° | 0.39
3: C2-C3-S4-C5 -75°; C3-S4-C5-C6 -72° | 0.85
4: C2-C3-S4-C5 -111°; C3-S4-C5-C6 69° | 1.70

NC(=O)C/C=C/c1ccccc1:

1: H13-N1-C2-O3 1°; N1-C2-C4-C5 32°; C2-C4-C5-C6 -110°; C5-C6-C7-C8 -7° | 0.00
2: H13-N1-C2-O3 -11°; N1-C2-C4-C5 -89°; C2-C4-C5-C6 119°; C5-C6-C7-C8 -169° | 0.96
3: H13-N1-C2-O3 7°; N1-C2-C4-C5 121°; C2-C4-C5-C6 -126°; C5-C6-C7-C8 -13° | 0.97
4: H13-N1-C2-O3 -171°; N1-C2-C4-C5 -130°; C2-C4-C5-C6 128°; C5-C6-C7-C8 174° | 1.01
5: H13-N1-C2-O3 -10°; N1-C2-C4-C5 -85°; C2-C4-C5-C6 -10°; C5-C6-C7-C8 167° | 1.89

NC(=O)C/C=C\c1ccccc1:

1: H13-N1-C2-O3 5°; N1-C2-C4-C5 22°; C2-C4-C5-C6 -104°; C5-C6-C7-C8 38° | 0.00
2: H13-N1-C2-O3 3°; N1-C2-C4-C5 -108°; C2-C4-C5-C6 -108°; C5-C6-C7-C8 -138° | 0.69
3: H13-N1-C2-O3 168°; N1-C2-C4-C5 81°; C2-C4-C5-C6 -97°; C5-C6-C7-C8 -60° | 1.01
4: H13-N1-C2-O3 -169°; N1-C2-C4-C5 -96°; C2-C4-C5-C6 122°; C5-C6-C7-C8 -132° | 1.09
5: H13-N1-C2-O3 8°; N1-C2-C4-C5 105°; C2-C4-C5-C6 -108°; C5-C6-C7-C8 84° | 1.77